**Calculated conformers (gas phase, atoms numbered as in the SMILES, hydrogens last, from a machine-learned potential, ±0.004 eV)**

**CC(=O)C/C=C/Cc1ccccc1**

conformer: shape | ΔE (eV)
1: C1-C2-C4-C5 -78°; C2-C4-C5-C6 112°; C5-C6-C7-C8 117°; C6-C7-C8-C9 -77° | 0.000
2: C1-C2-C4-C5 175°; C2-C4-C5-C6 -119°; C5-C6-C7-C8 -113°; C6-C7-C8-C9 -126° | 0.001
3: C1-C2-C4-C5 -178°; C2-C4-C5-C6 -118°; C5-C6-C7-C8 -111°; C6-C7-C8-C9 51° | 0.001
4: C1-C2-C4-C5 172°; C2-C4-C5-C6 -122°; C5-C6-C7-C8 -116°; C6-C7-C8-C9 -122° | 0.002
5: C1-C2-C4-C5 -83°; C2-C4-C5-C6 116°; C5-C6-C7-C8 -118°; C6-C7-C8-C9 -100° | 0.020

**CC(=O)C/C=C\Cc1ccccc1**

1: C1-C2-C4-C5 -155°; C2-C4-C5-C6 106°; C5-C6-C7-C8 -57°; C6-C7-C8-C9 -35° | 0.000
2: C1-C2-C4-C5 -73°; C2-C4-C5-C6 -84°; C5-C6-C7-C8 122°; C6-C7-C8-C9 85° | 0.004
3: C1-C2-C4-C5 -67°; C2-C4-C5-C6 -84°; C5-C6-C7-C8 121°; C6-C7-C8-C9 -91° | 0.005
4: C1-C2-C4-C5 50°; C2-C4-C5-C6 73°; C5-C6-C7-C8 -115°; C6-C7-C8-C9 -74° | 0.007
5: C1-C2-C4-C5 -72°; C2-C4-C5-C6 -78°; C5-C6-C7-C8 -125°; C6-C7-C8-C9 78° | 0.047

**O=C(/C=C/[C@H](O)[SiH3])c1ccc([N+](=O)[O-])cc1**

1: O1-C2-C3-C4 10°; C3-C4-C5-O6 13°; C4-C5-O6-H20 62°; O1-C2-C8-C9 -161°; C10-C11-N12-O13 2° | 0.000
2: O1-C2-C3-C4 -10°; C3-C4-C5-O6 9°; C4-C5-O6-H20 179°; O1-C2-C8-C9 163°; C10-C11-N12-O13 179° | 0.021
3: O1-C2-C3-C4 6°; C3-C4-C5-O6 9°; C4-C5-O6-H20 180°; O1-C2-C8-C9 16°; C10-C11-N12-O13 -178° | 0.025
4: O1-C2-C3-C4 -15°; C3-C4-C5-O6 5°; C4-C5-O6-H20 -71°; O1-C2-C8-C9 159°; C10-C11-N12-O13 178° | 0.046
5: O1-C2-C3-C4 -7°; C3-C4-C5-O6 -142°; C4-C5-O6-H20 57°; O1-C2-C8-C9 163°; C10-C11-N12-O13 178° | 0.076

**CC(C)[C@]12CCCCC[C@]13OCC[C@H]3CCCN2**

1: C1-C2-C4-C5 -81° | 0.000
2: C1-C2-C4-C5 -77° | 0.002
3: C1-C2-C4-C5 45° | 0.049
4: C1-C2-C4-C5 40° | 0.104
5: C1-C2-C4-C5 -80° | 0.108

**CC(C)[C@]12CCCCC[C@]13OCC[C@@H]3CCCN2**

1: C1-C2-C4-C5 -49°; hydrogen bond N18-H···O11 2.29 Å | 0.000
2: C1-C2-C4-C5 60° | 0.076
3: C1-C2-C4-C5 -44° | 0.177
4: C1-C2-C4-C5 -63° | 0.191
5: C1-C2-C4-C5 -172° | 0.224

**CC(C)[C@]12CCCCC[C@@]13OCC[C@H]3CCCN2**

1: C1-C2-C4-C5 81° | 0.000
2: C1-C2-C4-C5 -55° | 0.037
3: C1-C2-C4-C5 -58° | 0.050
4: C1-C2-C4-C5 -176° | 0.097
5: C1-C2-C4-C5 170° | 0.164